**Calculated isomers (gas phase, 298.15 K)**

C12H13FO2 (±0.011 eV)

isomer: ΔH relative to the lowest isomer listed (eV)
- C=C(CO/C=C\OC)c1ccc(F)cc1: 0.000
- C=C(CO/C=C/OC)c1ccc(F)cc1: 0.022

C13H15F3 (±0.03 eV)

- C=Cc1ccc(C(F)(F)F)cc1C(C)(C)C: 0.885
- CC(C)(C)c1cccc(/C=C/C(F)(F)F)c1: 0.618
- CCc1c(C(F)(F)F)ccc2c1CCCC2: 0.000
- CC(C)c1cccc(/C=C/CC(F)(F)F)c1: 0.544
- FC(F)(F)c1cccc2c1CCCCCC2: 0.266
- CC(C)C/C=C/c1cccc(C(F)(F)F)c1: 0.667